Computed reaction thermochemistry (gas phase, 298.15 K, from a machine-learned potential, ±2 kJ/mol):

reaction: reaction enthalpy (kJ/mol) | ΔG (kJ/mol)
CC(=O)N=CS(C)=O + chlorine, ClCl -> CC(=O)N=CS(=O)CCl + hydrogen chloride, Cl: -102.6 | -100.1
CC(=O)N=CS(C)=O + methane, C -> ethane, CC + CS(=O)C=NC=O: 50.3 | 45.8
CC(=O)N=CS(C)=O + chlorine, ClCl -> CS(=O)C=NC(=O)CCl + hydrogen chloride, Cl: -92.1 | -92.9
CC(=O)N=CS(C)=O + hydrogen, [H][H] -> CC(=O)NCS(C)=O: -164.4 | -129.9
CN(C)CSCN(C)C + chlorine, ClCl -> CN(C)CSCN(C)CCl + hydrogen chloride, Cl: -144.8 | -142.9
CN(C)CSCN(C)C + hydrogen peroxide, OO -> CN(C)CS(=O)CN(C)C + water, O: -204.3 | -199.9
CN(C)CSCN(C)C + chlorine, ClCl -> CN(C)CSC(Cl)N(C)C + hydrogen chloride, Cl: -138.4 | -136.2
NCC(=O)CN + methylamine, CN -> CN=C(CN)CN + water, O: 8.9 | 14.5
NCC(=O)CN + chlorine, ClCl -> NCC(=O)C(N)Cl + hydrogen chloride, Cl: -139.3 | -135.3
NCC(=O)CN + water, O -> NCC(O)(O)CN: -41.1 | 13.3
NCC(=O)CN + methanol, CO -> COC(O)(CN)CN: -51.3 | 9.1
C=CC=CC=C=O + 1,3-butadiene, C=CC=C -> C=CC1CC=CCC1C=C=O: -130.8 | -70.5
C=CC=CC=C=O + bromine, BrBr -> C=CC(Br)C(Br)C=C=O: -80.2 | -33.0
C=CC=CC=C=O + hydrogen bromide, Br -> O=C=CC=CCCBr: -50.8 | -7.9
C=CC=CC=C=O + hydrogen, [H][H] -> CCC=CC=C=O: -106.4 | -71.8
Brc1cncs1 + chlorine, ClCl -> Clc1ncc(Br)s1 + hydrogen chloride, Cl: -111.4 | -109.7
Brc1cncs1 + nitric acid, O[N+](=O)[O-] -> O=[N+]([O-])c1ncc(Br)s1 + water, O: -96.9 | -91.9
Brc1cncs1 + chlorine, ClCl -> Clc1ncsc1Br + hydrogen chloride, Cl: -113.1 | -111.0
Brc1cncs1 + nitric acid, O[N+](=O)[O-] -> O=[N+]([O-])c1ncsc1Br + water, O: -92.2 | -86.4
SCC=CCBr + hydrogen chloride, Cl -> SCC=CCCl + hydrogen bromide, Br: 11.3 | 10.7
SCC=CCBr + hydrogen bromide, Br -> SCC(Br)CCBr: -74.7 | -27.3
SCC=CCBr + bromine, BrBr -> SCC(Br)C(Br)CBr: -118.1 | -65.8
SCC=CCBr + methane, C -> bromomethane, CBr + CC=CCS: 15.0 | 9.0